Conformers, calculated (isolated molecules, atoms numbered as in the SMILES, hydrogens last, from a machine-learned potential, ±0.4 kJ/mol)

COP(=O)(COc1ccccc1)OC

{"conformer": "1", "shape": "C1-O2-P3-O4 -36°; O2-P3-C5-O6 -48°; P3-C5-O6-C7 -92°; C5-O6-C7-C8 22°; O2-P3-O13-C14 81°", "delta_e_kj_per_mol": 0.0}
{"conformer": "2", "shape": "C1-O2-P3-O4 33°; O2-P3-C5-O6 59°; P3-C5-O6-C7 177°; C5-O6-C7-C8 2°; O2-P3-O13-C14 -81°", "delta_e_kj_per_mol": 1.2}
{"conformer": "3", "shape": "C1-O2-P3-O4 -53°; O2-P3-C5-O6 -59°; P3-C5-O6-C7 -177°; C5-O6-C7-C8 178°; O2-P3-O13-C14 -166°", "delta_e_kj_per_mol": 3.4}
{"conformer": "4", "shape": "C1-O2-P3-O4 -165°; O2-P3-C5-O6 -58°; P3-C5-O6-C7 -177°; C5-O6-C7-C8 -4°; O2-P3-O13-C14 -170°", "delta_e_kj_per_mol": 6.5}
{"conformer": "5", "shape": "C1-O2-P3-O4 57°; O2-P3-C5-O6 61°; P3-C5-O6-C7 -95°; C5-O6-C7-C8 7°; O2-P3-O13-C14 166°", "delta_e_kj_per_mol": 7.1}

COP(=O)(CS)OC

{"conformer": "1", "shape": "C1-O2-P3-O4 32°; O2-P3-C5-S6 175°; P3-C5-S6-H14 -43°; O2-P3-O7-C8 -84°", "delta_e_kj_per_mol": 0.0}
{"conformer": "2", "shape": "C1-O2-P3-O4 33°; O2-P3-C5-S6 -177°; P3-C5-S6-H14 -51°; O2-P3-O7-C8 -147°", "delta_e_kj_per_mol": 2.0}
{"conformer": "3", "shape": "C1-O2-P3-O4 -51°; O2-P3-C5-S6 -56°; P3-C5-S6-H14 -48°; O2-P3-O7-C8 -159°", "delta_e_kj_per_mol": 4.0}
{"conformer": "4", "shape": "C1-O2-P3-O4 176°; O2-P3-C5-S6 62°; P3-C5-S6-H14 44°; O2-P3-O7-C8 -83°", "delta_e_kj_per_mol": 5.0}
{"conformer": "5", "shape": "C1-O2-P3-O4 -52°; O2-P3-C5-S6 -64°; P3-C5-S6-H14 175°; O2-P3-O7-C8 -169°", "delta_e_kj_per_mol": 7.5}

COP(=O)(C[Si](C)(C)C)OC

{"conformer": "1", "shape": "C1-O2-P3-O4 38°; O2-P3-C5-Si6 172°; P3-C5-Si6-C7 47°; O2-P3-O10-C11 -76°", "delta_e_kj_per_mol": 0.0}
{"conformer": "2", "shape": "C1-O2-P3-O4 -50°; O2-P3-C5-Si6 169°; P3-C5-Si6-C7 46°; O2-P3-O10-C11 -117°", "delta_e_kj_per_mol": 1.1}
{"conformer": "3", "shape": "C1-O2-P3-O4 -46°; O2-P3-C5-Si6 -39°; P3-C5-Si6-C7 77°; O2-P3-O10-C11 -158°", "delta_e_kj_per_mol": 4.3}
{"conformer": "4", "shape": "C1-O2-P3-O4 39°; O2-P3-C5-Si6 -85°; P3-C5-Si6-C7 167°; O2-P3-O10-C11 -53°", "delta_e_kj_per_mol": 5.7}

COP(=O)(Cc1ccc(N)cc1)OC

{"conformer": "1", "shape": "C1-O2-P3-O4 -47°; O2-P3-C5-C6 -165°; P3-C5-C6-C7 -69°; C8-C9-N10-H22 -27°; O2-P3-O13-C14 -157°", "delta_e_kj_per_mol": 0.0}
{"conformer": "2", "shape": "C1-O2-P3-O4 -43°; O2-P3-C5-C6 69°; P3-C5-C6-C7 -111°; C8-C9-N10-H22 27°; O2-P3-O13-C14 -159°", "delta_e_kj_per_mol": 7.4}
{"conformer": "3", "shape": "C1-O2-P3-O4 28°; O2-P3-C5-C6 60°; P3-C5-C6-C7 -105°; C8-C9-N10-H22 -27°; O2-P3-O13-C14 -159°", "delta_e_kj_per_mol": 8.7}
{"conformer": "4", "shape": "C1-O2-P3-O4 -53°; O2-P3-C5-C6 -60°; P3-C5-C6-C7 81°; C8-C9-N10-H22 156°; O2-P3-O13-C14 -160°", "delta_e_kj_per_mol": 8.8}

COP(=O)(Cc1ccc([N+](=O)[O-])cc1)OC

{"conformer": "1", "shape": "C1-O2-P3-O4 25°; O2-P3-C5-C6 61°; P3-C5-C6-C7 -106°; C8-C9-N10-O11 1°; O2-P3-O15-C16 -77°", "delta_e_kj_per_mol": 0.0}
{"conformer": "2", "shape": "C1-O2-P3-O4 44°; O2-P3-C5-C6 -69°; P3-C5-C6-C7 111°; C8-C9-N10-O11 -179°; O2-P3-O15-C16 156°", "delta_e_kj_per_mol": 4.4}
{"conformer": "3", "shape": "C1-O2-P3-O4 -29°; O2-P3-C5-C6 50°; P3-C5-C6-C7 -93°; C8-C9-N10-O11 -1°; O2-P3-O15-C16 72°", "delta_e_kj_per_mol": 6.2}

COP(=O)(Cc1ccco1)OC

{"conformer": "1", "shape": "C1-O2-P3-O4 -48°; O2-P3-C5-C6 -166°; P3-C5-C6-C7 -68°; O2-P3-O11-C12 -161°", "delta_e_kj_per_mol": 0.0}
{"conformer": "2", "shape": "C1-O2-P3-O4 41°; O2-P3-C5-C6 -38°; P3-C5-C6-C7 -93°; O2-P3-O11-C12 -71°", "delta_e_kj_per_mol": 4.0}
{"conformer": "3", "shape": "C1-O2-P3-O4 29°; O2-P3-C5-C6 56°; P3-C5-C6-C7 -101°; O2-P3-O11-C12 -79°", "delta_e_kj_per_mol": 4.0}
{"conformer": "4", "shape": "C1-O2-P3-O4 31°; O2-P3-C5-C6 179°; P3-C5-C6-C7 -34°; O2-P3-O11-C12 -81°", "delta_e_kj_per_mol": 5.4}
{"conformer": "5", "shape": "C1-O2-P3-O4 -49°; O2-P3-C5-C6 -51°; P3-C5-C6-C7 -55°; O2-P3-O11-C12 -158°", "delta_e_kj_per_mol": 8.6}